Deprotonation enthalpies (calculated, isolated molecules, 298.15 K, machine-learned potential, ±0.5 kcal/mol)

**[N-]=[N+]=Cc1ccc(S)cc1**

ion formed,atom,deprotonation enthalpy (kcal/mol)
[N-]=[N+]=Cc1ccc([S-])cc1,S,336.5

**CS(=O)(=O)C(=C=O)CC1CCC1**

ion formed,atom,deprotonation enthalpy (kcal/mol)
[CH2-]S(=O)(=O)C(=C=O)CC1CCC1,C,358.7

**C#CC1CCCC2CCCCC12**

ion formed,atom,deprotonation enthalpy (kcal/mol)
[C-]#CC1CCCC2CCCCC12,C,378.7

**NCC1C=CCCC1c1ccc([N+](=O)[O-])cc1**

ion formed,atom,deprotonation enthalpy (kcal/mol)
[NH-]CC1C=CCCC1c1ccc([N+](=O)[O-])cc1,N,381.2

**NC(CO)C(=O)NCc1ccccc1**

ion formed,atom,deprotonation enthalpy (kcal/mol)
NC(CO)C(=O)[N-]Cc1ccccc1,N,348.6
N[C-](CO)C(=O)NCc1ccccc1,C,369.8
[NH-]C(CO)C(=O)NCc1ccccc1,N,369.9